# Computed reaction enthalpies from bond strengths (isolated molecules, 298.15 K, bond dissociation enthalpies in kJ/mol, ±2 kJ/mol)

OC1OC1Oc1ccccc1 + [H][H] (hydrogen) -> Oc1ccccc1 (phenol) + OC1CO1 (hydroxyoxirane); broken O-C in OC1OC1Oc1ccccc1 319.8, H-H in [H][H] (hydrogen) 435.4; formed O-H in Oc1ccccc1 (phenol) 366.6, C-H in OC1CO1 (hydroxyoxirane) 427.0; ΔH 755.2 - 793.6 = -38.4 kJ/mol

OCC1OC1Cc1ccccc1 + [H][H] (hydrogen) -> c1ccccc1 (benzene) + CC1OC1CO; broken C-C in OCC1OC1Cc1ccccc1 421.3, H-H in [H][H] (hydrogen) 435.4; formed C-H in c1ccccc1 (benzene) 471.0, C-H in CC1OC1CO 416.7; ΔH 856.7 - 887.7 = -31.0 kJ/mol